# Computed reaction thermochemistry (isolated molecules, 298.15 K, from a machine-learned potential, ±4 kJ/mol)

| reaction | reaction enthalpy (kJ/mol) |
| --- | --- |
| CSc1ccc2ccc(S(C)(=O)=O)cc2n1 + hydrogen peroxide (OO) ⇌ CS(=O)c1ccc2ccc(S(C)(=O)=O)cc2n1 + water (O) | -196 |
| CSc1ccc2ccc(S(C)(=O)=O)cc2n1 + chlorine (ClCl) ⇌ CSc1ccc2ccc(S(=O)(=O)CCl)cc2n1 + hydrogen chloride (Cl) | -97 |
| CSc1ccc2ccc(S(C)(=O)=O)cc2n1 + nitric acid (O[N+](=O)[O-]) ⇌ CSc1ccc2ccc(S(C)(=O)=O)c([N+](=O)[O-])c2n1 + water (O) | -90 |
| CSc1ccc2ccc(S(C)(=O)=O)cc2n1 + chlorine (ClCl) ⇌ CSc1nc2cc(S(C)(=O)=O)ccc2cc1Cl + hydrogen chloride (Cl) | -116 |
| CC(=O)ON1CCOC(C(C)(C)C)C1 + chlorine (ClCl) ⇌ CC(C)(C)C1CN(OC(=O)CCl)CCO1 + hydrogen chloride (Cl) | -95 |
| CC(=O)ON1CCOC(C(C)(C)C)C1 + methane (C) ⇌ CC(=O)ON1CCOC(C)C1 + isobutane (CC(C)C) | 15 |
| CC(=O)ON1CCOC(C(C)(C)C)C1 + chlorine (ClCl) ⇌ CC(=O)ON1CCOC(C(C)(C)C)C1Cl + hydrogen chloride (Cl) | -113 |
| CC(=O)ON1CCOC(C(C)(C)C)C1 + methane (C) ⇌ ethane (CC) + CC(=O)ON1CCOC(C(C)C)C1 | 19 |
| CC(C)(C)c1ccc2c(Br)c[nH]c2c1 + hydrogen chloride (Cl) ⇌ CC(C)(C)c1ccc2c(Cl)c[nH]c2c1 + hydrogen bromide (Br) | 7 |
| CC(C)(C)c1ccc2c(Br)c[nH]c2c1 + nitric acid (O[N+](=O)[O-]) ⇌ CC(C)(C)c1cc2[nH]cc(Br)c2cc1[N+](=O)[O-] + water (O) | -98 |
| CC(C)(C)c1ccc2c(Br)c[nH]c2c1 + nitric acid (O[N+](=O)[O-]) ⇌ CC(C)(C)c1ccc2c(Br)c[nH]c2c1[N+](=O)[O-] + water (O) | -100 |
| CC(C)(C)c1ccc2c(Br)c[nH]c2c1 + chlorine (ClCl) ⇌ CC(C)(CCl)c1ccc2c(Br)c[nH]c2c1 + hydrogen chloride (Cl) | -120 |
| Nc1csc(CO)n1 + nitric acid (O[N+](=O)[O-]) ⇌ Nc1nc(CO)sc1[N+](=O)[O-] + water (O) | -132 |
| Nc1csc(CO)n1 + methane (C) ⇌ methanol (CO) + Cc1nc(N)cs1 | 20 |
| Nc1csc(CO)n1 + chlorine (ClCl) ⇌ Nc1nc(CO)sc1Cl + hydrogen chloride (Cl) | -106 |
| Nc1csc(CO)n1 ⇌ Nc1csc(C=O)n1 + hydrogen ([H][H]) | 68 |